Bonds broken and formed (computed, isolated molecules, 298.15 K, bond dissociation enthalpies in kJ/mol, ±2 kJ/mol)

CC(O)=CCF + hydrogen sulfide (S) -> OC(S)=CCF + methane (C): ΔH 21 kJ/mol
  broken: C-C in CC(O)=CCF 434, S-H in hydrogen sulfide (S) 380
  formed: C-S in OC(S)=CCF 355, C-H in methane (C) 438

CC(=O)CCCCCS(C)(=O)=O + methane (C) -> dimethyl sulfone (CS(C)(=O)=O) + CCCCCC(C)=O: ΔH 20 kJ/mol
  broken: S-C in CC(=O)CCCCCS(C)(=O)=O 308, C-H in methane (C) 438
  formed: S-C in dimethyl sulfone (CS(C)(=O)=O) 302, C-H in CCCCCC(C)=O 424